**Computed tautomers (isolated molecules, 298.15 K, ±0.5 kcal/mol)**

tautomer A,tautomer B,ΔH (A to B) (kcal/mol),ΔG (A to B) (kcal/mol)
N#CC1CCCC(C(N)=O)C1,N#CC1CCCC(C(=N)O)C1,12.7,13.1
N#CC1CCCC(C(N)=O)C1,N#CC1CCCC(=C(N)O)C1,24.0,24.2
Cc1nc(Br)cs1,C=C1NC(Br)=CS1,23.5,23.7
COCNC(=O)CC(N)=O,COCNC(=O)C=C(N)O,8.9,9.5
COCNC(=O)CC(N)=O,COCN=C(O)CC(N)=O,13.0,13.3
COCNC(=O)CC(N)=O,COCN=C(O)C=C(N)O,21.7,22.6
COCNC(=O)CC(N)=O,COCNC(O)=CC(=N)O,22.4,22.9